**Conformers, computed (isolated molecules, atoms numbered as in the SMILES, hydrogens last, from a machine-learned potential, ±0.004 eV)**

**Clc1ccc(BCCc2ccccc2)cc1**

| conformer | shape | energy above the lowest (eV) |
| --- | --- | --- |
| 1 | C4-C5-B6-C7 5°; C5-B6-C7-C8 -101°; B6-C7-C8-C9 65°; C7-C8-C9-C10 -93° | 0.000 |
| 2 | C4-C5-B6-C7 2°; C5-B6-C7-C8 -134°; B6-C7-C8-C9 64°; C7-C8-C9-C10 -87° | 0.014 |
| 3 | C4-C5-B6-C7 180°; C5-B6-C7-C8 179°; B6-C7-C8-C9 180°; C7-C8-C9-C10 89° | 0.040 |

**FBCCCl**

| conformer | shape | energy above the lowest (eV) |
| --- | --- | --- |
| 1 | F1-B2-C3-C4 0°; B2-C3-C4-Cl5 -180° | 0.000 |
| 2 | F1-B2-C3-C4 -154°; B2-C3-C4-Cl5 62° | 0.004 |
| 3 | F1-B2-C3-C4 -180°; B2-C3-C4-Cl5 -180° | 0.030 |

**FBCCF**

| conformer | shape | energy above the lowest (eV) |
| --- | --- | --- |
| 1 | F1-B2-C3-C4 0°; B2-C3-C4-F5 180° | 0.000 |
| 2 | F1-B2-C3-C4 -151°; B2-C3-C4-F5 60° | 0.010 |
| 3 | F1-B2-C3-C4 23°; B2-C3-C4-F5 64° | 0.018 |

**FBCc1ccco1**

| conformer | shape | energy above the lowest (eV) |
| --- | --- | --- |
| 1 | F1-B2-C3-C4 9°; B2-C3-C4-C5 -112° | 0.000 |
| 2 | F1-B2-C3-C4 -115°; B2-C3-C4-C5 90° | 0.020 |

**FBCc1cccs1**

| conformer | shape | energy above the lowest (eV) |
| --- | --- | --- |
| 1 | F1-B2-C3-C4 99°; B2-C3-C4-C5 -79° | 0.000 |
| 2 | F1-B2-C3-C4 105°; B2-C3-C4-C5 98° | 0.008 |
| 3 | F1-B2-C3-C4 -95°; B2-C3-C4-C5 -84° | 0.009 |
| 4 | F1-B2-C3-C4 -5°; B2-C3-C4-C5 96° | 0.012 |

**FC(F)(F)CBc1cccs1**

| conformer | shape | energy above the lowest (eV) |
| --- | --- | --- |
| 1 | F1-C2-C5-B6 -61°; C2-C5-B6-C7 -169°; C5-B6-C7-C8 -178° | 0.000 |
| 2 | F1-C2-C5-B6 60°; C2-C5-B6-C7 -180°; C5-B6-C7-C8 180° | 0.000 |
| 3 | F1-C2-C5-B6 -180°; C2-C5-B6-C7 -180°; C5-B6-C7-C8 0° | 0.014 |
| 4 | F1-C2-C5-B6 -59°; C2-C5-B6-C7 168°; C5-B6-C7-C8 -3° | 0.014 |